# Proton affinities of c1cc2c(cn1)nnc1cnncc12 (calculated, gas phase, 298.15 K, from a machine-learned potential, ±0.03 eV)

ion formed,atom,proton affinity (eV)
c1cc2c(cn1)nnc1c[nH+]ncc12,N,9.358
c1cc2c(cn1)nnc1cn[nH+]cc12,N,9.290
c1cc2c(c[nH+]1)nnc1cnncc12,N,9.145
c1cc2c(cn1)n[nH+]c1cnncc12,N,8.984
c1cc2c(cn1)[nH+]nc1cnncc12,N,8.925